# Calculated tautomers (gas phase, 298.15 K, from a machine-learned potential, ±1.9 kJ/mol)

| tautomer A | tautomer B | ΔH (A to B) (kJ/mol) | ΔG (A to B) (kJ/mol) |
| --- | --- | --- | --- |
| CCC(=O)NCC(C)(C)C | CCC(O)=NCC(C)(C)C | 57 | 58 |
| CCC(=O)NCC(C)(C)C | CC=C(O)NCC(C)(C)C | 108 | 109 |
| N#CCOCC(N)=O | N#CCOCC(=N)O | 50 | 52 |
| N#CCOCC(N)=O | N#CCOC=C(N)O | 99 | 100 |
| C=CC(S)OC=CO | C=CC(S)OCC=O | -17 | -21 |
| COC1CC([N+](=O)[O-])OC1=O | COC1C=C([NH+]([O-])O)OC1=O | 169 | 167 |
| COC1CC([N+](=O)[O-])OC1=O | COC1CC(=[N+]([O-])O)OC1=O | 73 | 71 |
| COC1CC([N+](=O)[O-])OC1=O | COC1=C(O)OC(=[N+]([O-])O)C1 | 167 | 163 |
| COC1CC([N+](=O)[O-])OC1=O | COc1cc([NH+]([O-])O)oc1O | 211 | 206 |
| CC(=O)OCSCS | C=C(O)OCSCS | 120 | 118 |
| NCC(=O)NCC(F)(F)F | NC=C(O)NCC(F)(F)F | 111 | 111 |
| NCC(=O)NCC(F)(F)F | NCC(O)=NCC(F)(F)F | 51 | 52 |
| NCC(=O)NCC(F)(F)F | N=CC(O)NCC(F)(F)F | 98 | 100 |